Computed forces (eV/Å, ±0.009) and positions (Å), distorted molecules. Atoms in the order of the SMILES, hydrogens last

OC/C=C/C=C/c1ccc(F)cc1

Energy above the relaxed shape: 0.465 eV

atom	Fx (eV/Å)	Fy (eV/Å)	Fz (eV/Å)	x (Å)	y (Å)	z (Å)
O1	-0.709	0.130	-0.286	2.381	-2.197	4.446
C2	-2.925	-2.264	0.212	2.729	-2.137	3.056
C3	-1.239	0.874	-1.391	2.047	-1.082	2.318
C4	1.020	0.085	1.291	1.238	-1.278	1.225
C5	-0.989	-2.824	-1.016	0.592	-0.197	0.510
C6	0.238	1.688	0.146	-0.239	-0.480	-0.528
C7	0.969	0.825	1.272	-0.970	0.521	-1.332
C8	-0.629	0.450	-0.731	-0.852	1.908	-1.090
C9	0.564	-2.858	0.854	-1.577	2.846	-1.870
C10	0.032	0.314	-0.987	-2.412	2.339	-2.834
F11	-0.173	0.038	0.061	-3.090	3.209	-3.604
C12	-1.247	-0.122	-0.562	-2.492	0.998	-3.140
C13	-0.395	-1.877	-0.687	-1.792	0.118	-2.353
H14	0.352	0.013	0.154	1.415	-2.249	4.474
H15	0.190	0.629	0.353	2.508	-3.121	2.563
H16	3.427	0.528	-0.192	3.730	-2.030	3.088
H17	-0.017	-0.060	-0.112	2.189	-0.067	2.689
H18	0.085	0.258	0.043	1.066	-2.298	0.872
H19	0.339	2.007	0.587	0.694	0.754	0.892
H20	0.049	-0.869	-0.089	-0.382	-1.480	-0.851
H21	0.033	-0.055	0.015	-0.205	2.286	-0.312
H22	0.176	1.862	0.317	-1.528	3.863	-1.703
H23	0.666	0.486	0.537	-3.189	0.624	-3.916
H24	0.188	0.743	0.209	-1.912	-0.963	-2.565

CS(=O)(=O)[C@H]1CS1

Energy above the relaxed shape: 1.267 eV

atom	Fx (eV/Å)	Fy (eV/Å)	Fz (eV/Å)	x (Å)	y (Å)	z (Å)
C1	1.023	-3.499	-2.707	-1.442	0.382	1.356
S2	-3.145	4.735	-4.900	-0.378	0.755	0.027
O3	1.974	-2.729	2.786	-1.231	1.447	-1.054
O4	0.726	-0.905	0.720	0.670	1.617	0.480
C5	1.194	-0.083	2.035	0.238	-0.713	-0.750
C6	2.865	1.861	-3.385	1.697	-0.680	-0.955
S7	-0.514	-0.155	0.512	1.320	-1.734	0.378
H8	0.249	-0.695	1.794	-0.743	-0.046	2.007
H9	-1.304	3.289	1.225	-1.901	1.236	1.596
H10	0.196	-0.198	0.433	-2.186	-0.300	0.934
H11	-0.727	-0.077	-0.682	-0.401	-1.317	-1.332
H12	-1.553	-2.067	0.228	2.290	0.329	-0.808
H13	-0.986	0.522	1.942	2.101	-1.143	-1.947

CC(=O)C/C=C/C=C\C=C\C(F)F

Energy above the relaxed shape: 5.812 eV

atom	Fx (eV/Å)	Fy (eV/Å)	Fz (eV/Å)	x (Å)	y (Å)	z (Å)
C1	5.053	1.878	-1.948	-3.166	-3.457	1.627
C2	-3.289	-10.437	-18.394	-2.730	-1.882	1.835
O3	3.629	8.067	19.433	-2.516	-1.495	2.786
C4	-2.115	-3.562	-2.113	-2.371	-1.178	0.543
C5	7.752	1.685	-4.654	-1.868	0.090	0.768
C6	-0.561	0.249	2.201	-0.655	0.527	0.110
C7	-1.637	0.540	0.315	0.046	1.793	0.464
C8	-7.214	-1.380	4.555	1.241	2.263	-0.165
C9	6.863	3.449	-2.347	2.013	1.505	-0.912
C10	-0.779	4.457	1.679	3.250	1.964	-1.362
C11	4.942	4.592	-1.032	4.056	1.227	-2.259
F12	-2.157	0.396	-1.247	5.367	1.008	-1.722
F13	-0.226	-1.175	3.139	4.257	1.927	-3.601
H14	-0.824	-1.075	1.437	-3.391	-3.815	2.571
H15	-2.402	1.269	1.544	-2.144	-3.987	1.168
H16	-1.850	-0.439	-0.986	-3.801	-3.535	0.812
H17	-0.868	1.277	0.889	-1.732	-1.895	-0.090
H18	0.189	-0.442	-0.128	-3.339	-1.054	0.016
H19	-1.869	2.556	2.725	-2.243	0.726	1.428
H20	-1.514	-0.124	0.341	0.041	-0.080	-0.521
H21	1.878	-1.376	-2.434	-0.554	2.445	1.317
H22	1.922	3.189	0.669	1.412	3.138	0.295
H23	-1.991	-5.077	-1.754	1.826	0.669	-1.364
H24	-1.034	-3.102	-0.229	3.637	3.105	-1.152
H25	-1.899	-5.416	-1.662	3.644	0.401	-2.539

Fc1ccc(C2CCC2)o1

Energy above the relaxed shape: 1.102 eV

atom	Fx (eV/Å)	Fy (eV/Å)	Fz (eV/Å)	x (Å)	y (Å)	z (Å)
F1	0.028	-0.026	-0.060	-0.912	-0.245	-3.712
C2	-0.260	0.118	0.026	-0.055	-0.435	-2.736
C3	0.022	0.004	0.051	1.191	-0.943	-2.719
C4	0.129	-0.006	0.261	1.577	-0.867	-1.334
C5	-0.981	0.146	-1.493	0.538	-0.326	-0.652
C6	7.273	-2.132	4.717	0.119	0.062	0.650
C7	-1.880	-0.019	-0.448	-0.970	-0.532	1.473
C8	0.048	0.038	0.217	-1.047	0.801	2.247
C9	-1.414	1.114	-0.641	-0.175	1.437	1.144
O10	-0.019	-0.197	-1.208	-0.492	-0.052	-1.531
H11	0.004	0.003	0.035	1.749	-1.311	-3.559
H12	-0.012	0.002	0.005	2.514	-1.177	-0.905
H13	-2.502	0.734	-1.649	1.190	-0.257	1.331
H14	-0.654	-0.151	0.381	-1.790	-0.620	0.761
H15	0.326	0.042	-0.238	-0.875	-1.459	2.034
H16	0.019	-0.012	-0.008	-2.030	1.228	2.426
H17	0.009	-0.011	-0.013	-0.507	0.741	3.191
H18	-0.330	0.653	0.242	-0.790	1.854	0.348
H19	0.195	-0.299	-0.176	0.588	2.156	1.431

CSCSCP(C)C

Energy above the relaxed shape: 1.079 eV

atom	Fx (eV/Å)	Fy (eV/Å)	Fz (eV/Å)	x (Å)	y (Å)	z (Å)
C1	0.158	1.450	4.059	-2.142	1.809	1.033
S2	0.100	-0.159	-1.010	-2.506	0.142	1.547
C3	3.109	-3.897	2.191	-2.457	-0.547	-0.124
S4	-1.325	0.184	-0.245	-0.751	-0.411	-0.942
C5	0.851	0.595	1.281	0.224	-1.410	0.139
P6	-1.112	1.026	0.416	2.074	-1.047	0.129
C7	1.866	2.134	0.332	1.918	0.729	0.532
C8	2.538	-3.528	0.892	2.356	-0.873	-1.655
H9	0.175	-1.054	-2.425	-2.141	2.396	2.085
H10	0.308	-0.194	-0.179	-1.192	1.950	0.551
H11	-0.836	0.486	-0.870	-2.954	2.205	0.493
H12	0.028	2.140	-0.459	-2.626	-1.698	0.019
H13	-1.950	1.191	-1.635	-3.102	-0.145	-0.800
H14	0.479	-0.285	-0.633	-0.164	-1.237	1.174
H15	-0.720	-1.120	-0.298	0.239	-2.445	-0.091
H16	-0.041	-0.704	0.375	1.378	1.369	-0.196
H17	-0.495	-0.542	-0.205	1.595	0.980	1.549
H18	-0.788	-0.823	-0.345	2.945	1.220	0.574
H19	0.416	0.254	0.273	3.370	-0.553	-1.848
H20	-0.337	0.910	0.100	2.371	-1.925	-2.054
H21	-2.420	1.932	-1.616	1.755	-0.281	-2.203

O=C(/C=C(\O)F)Cc1ccc(C(F)(F)F)cc1

Energy above the relaxed shape: 5.227 eV

atom	Fx (eV/Å)	Fy (eV/Å)	Fz (eV/Å)	x (Å)	y (Å)	z (Å)
O1	-2.167	-2.838	0.848	2.396	-0.599	1.838
C2	5.136	6.117	-7.901	1.436	-1.447	1.566
C3	-3.312	-0.656	5.094	0.456	-1.931	2.269
C4	2.476	-1.174	-0.664	0.477	-1.548	3.596
O5	-4.468	-1.283	1.980	1.577	-1.054	4.188
F6	0.185	0.678	1.424	-0.544	-1.917	4.294
C7	3.843	-2.928	1.475	1.192	-1.502	-0.072
C8	6.963	3.515	4.718	0.416	-0.455	-0.726
C9	-7.225	-8.057	-1.865	-0.647	-0.676	-1.352
C10	-3.132	-2.239	-2.050	-1.516	0.253	-1.803
C11	-1.467	2.813	-0.270	-1.108	1.487	-1.770
C12	-3.557	3.800	2.127	-1.933	2.540	-2.341
F13	1.022	1.418	-1.858	-1.180	3.320	-3.012
F14	1.519	-1.170	0.313	-3.080	2.321	-3.026
F15	1.594	-2.428	-1.322	-2.524	3.520	-1.302
C16	4.114	5.575	1.024	0.075	1.831	-1.196
C17	-4.034	-3.476	-2.597	0.878	0.947	-0.560
H18	-0.066	-0.386	-0.636	-0.479	-2.315	1.935
H19	1.537	0.787	-2.228	2.098	-0.675	3.496
H20	-0.638	0.103	-0.272	0.826	-2.513	-0.249
H21	-1.827	0.711	0.714	2.282	-1.610	-0.493
H22	1.628	3.925	-0.414	-1.123	-1.948	-1.307
H23	0.872	0.012	0.657	-2.477	0.011	-2.308
H24	-2.088	-3.615	0.068	0.570	3.033	-1.237
H25	3.093	0.794	1.636	1.760	1.165	-0.147

C/[N+]([O-])=C/c1ccc(N)cc1

Energy above the relaxed shape: 8.091 eV

atom	Fx (eV/Å)	Fy (eV/Å)	Fz (eV/Å)	x (Å)	y (Å)	z (Å)
C1	0.186	-1.861	2.776	1.354	-2.960	-2.306
N2	9.156	-22.813	2.987	0.964	-1.973	-1.083
O3	-0.232	2.610	-2.634	1.141	-2.777	0.129
C4	-7.661	19.861	-2.032	0.462	-1.003	-1.234
C5	-4.470	0.778	-3.922	0.208	0.077	-0.112
C6	5.981	-7.114	-4.398	-0.584	1.296	-0.585
C7	-2.044	4.673	2.211	-0.922	2.184	0.274
C8	3.191	1.267	1.579	-0.929	1.809	1.627
N9	-3.223	2.317	-3.584	-1.089	2.860	2.571
C10	-8.444	15.877	13.138	-0.129	0.577	2.076
C11	6.093	-13.031	-13.447	0.052	-0.208	1.254
H12	-1.504	1.055	-0.285	2.445	-3.269	-2.157
H13	0.658	2.465	-0.011	0.805	-3.993	-2.154
H14	0.073	0.489	-0.242	1.104	-2.547	-3.266
H15	-0.401	0.024	1.702	0.422	-0.663	-2.328
H16	-0.845	0.437	1.085	-0.396	1.427	-1.684
H17	-0.514	-1.530	1.731	-1.067	3.232	-0.204
H18	3.189	-2.991	2.615	-1.917	3.631	2.060
H19	-0.505	-0.017	0.572	-1.347	2.553	3.483
H20	0.808	-0.495	-0.594	-0.274	0.481	3.167
H21	0.510	-1.997	0.750	0.504	-1.123	1.443

O=C(O)c1ccc(C2CCC2)s1

Energy above the relaxed shape: 0.607 eV

atom	Fx (eV/Å)	Fy (eV/Å)	Fz (eV/Å)	x (Å)	y (Å)	z (Å)
O1	-0.010	0.001	0.005	2.813	-2.836	-1.554
C2	0.016	-0.001	0.001	2.064	-3.079	-0.640
O3	0.007	-0.018	-0.008	2.039	-4.274	-0.013
C4	0.004	0.012	-0.021	1.092	-2.142	-0.081
C5	-0.005	0.028	0.002	0.207	-2.335	0.949
C6	-0.016	-0.009	0.020	-0.576	-1.184	1.199
C7	0.032	0.062	-0.068	-0.278	-0.137	0.361
C8	-0.213	0.845	-0.205	-0.900	1.212	0.341
C9	0.550	0.858	-0.483	-1.480	1.786	-0.977
C10	-3.826	-6.148	7.064	-0.976	3.266	-0.602
C11	0.076	0.632	-0.910	-0.016	2.483	0.424
S12	0.002	-0.015	0.008	0.970	-0.562	-0.743
H13	-0.011	0.016	0.008	2.708	-4.814	-0.453
H14	-0.003	-0.001	0.002	0.136	-3.265	1.490
H15	0.007	-0.001	-0.008	-1.333	-1.118	1.966
H16	0.019	-0.014	-0.006	-1.664	1.247	1.120
H17	-0.048	-0.205	-0.024	-0.893	1.445	-1.830
H18	0.000	0.098	0.000	-2.536	1.616	-1.177
H19	1.033	0.038	-1.104	-1.804	3.686	0.056
H20	2.315	3.875	-4.344	-0.630	3.867	-1.261
H21	-0.044	0.078	-0.049	0.167	2.903	1.411
H22	0.117	-0.130	0.121	0.936	2.315	-0.078